Heats of reaction (calculated, gas phase, 298.15 K, ±2 to 4 kJ/mol)

reaction	ΔH (kJ/mol)
NC(=O)CNC(=O)OC[N+](=O)[O-] + chlorine (ClCl) -> NC(=O)C(Cl)NC(=O)OC[N+](=O)[O-] + hydrogen chloride (Cl)	-116
NC(=O)CNC(=O)OC[N+](=O)[O-] + chlorine (ClCl) -> NC(=O)CNC(=O)OC(Cl)[N+](=O)[O-] + hydrogen chloride (Cl)	-96
NC(=O)CNC(=O)OC[N+](=O)[O-] + methane (C) -> acetamide (CC(N)=O) + CNC(=O)OC[N+](=O)[O-]	19
NC(=O)CNC(=O)OC[N+](=O)[O-] + 3 hydrogen ([H][H]) -> NCOC(=O)NCC(N)=O + 2 water (O)	-460
O=C(C=CC(O)CCO)C1CO1 + chlorine (ClCl) -> O=C(C=CC(O)CCO)C1(Cl)CO1 + hydrogen chloride (Cl)	-111
O=C(C=CC(O)CCO)C1CO1 + hydrogen bromide (Br) -> O=C(CC(Br)C(O)CCO)C1CO1	-68
O=C(C=CC(O)CCO)C1CO1 + chlorine (ClCl) -> O=C(C=CC(O)CCO)C1OC1Cl + hydrogen chloride (Cl)	-111
O=C(C=CC(O)CCO)C1CO1 + methane (C) -> C=CC(=O)C1CO1 + CC(O)CCO	22
Cc1ccc2ccc(O)nc2c1 + nitric acid (O[N+](=O)[O-]) -> Cc1ccc2c([N+](=O)[O-])cc(O)nc2c1 + water (O)	-104
Cc1ccc2ccc(O)nc2c1 + chlorine (ClCl) -> Oc1ccc2ccc(CCl)cc2n1 + hydrogen chloride (Cl)	-113
Cc1ccc2ccc(O)nc2c1 + chlorine (ClCl) -> Cc1ccc2cc(Cl)c(O)nc2c1 + hydrogen chloride (Cl)	-111
Cc1ccc2ccc(O)nc2c1 + nitric acid (O[N+](=O)[O-]) -> Cc1cc2nc(O)ccc2cc1[N+](=O)[O-] + water (O)	-118
CC(=O)Oc1cocc1-c1ccccc1 + nitric acid (O[N+](=O)[O-]) -> CC(=O)Oc1cocc1-c1ccccc1[N+](=O)[O-] + water (O)	-119
CC(=O)Oc1cocc1-c1ccccc1 + water (O) -> acetic acid (CC(=O)O) + Oc1cocc1-c1ccccc1	0
CC(=O)Oc1cocc1-c1ccccc1 + chlorine (ClCl) -> CC(=O)Oc1coc(Cl)c1-c1ccccc1 + hydrogen chloride (Cl)	-112
CC(=O)Oc1cocc1-c1ccccc1 + methane (C) -> ethane (CC) + O=COc1cocc1-c1ccccc1	43
CC(=O)C(O)C=CCC#N + 1,3-butadiene (C=CC=C) -> CC(=O)C(O)C1CC=CCC1CC#N	-178
CC(=O)C(O)C=CCC#N + hydrogen cyanide (C#N) -> CC(O)(C#N)C(O)C=CCC#N	-36
CC(=O)C(O)C=CCC#N -> CC(=O)C(=O)C=CCC#N + hydrogen ([H][H])	81
CC(=O)C(O)C=CCC#N + methanol (CO) -> COC(C)(O)C(O)C=CCC#N	-39
CC(=O)NC1CCC=C1C(C)=O + hydrogen chloride (Cl) -> CC(=O)NC1CCCC1(Cl)C(C)=O	-41
CC(=O)NC1CCC=C1C(C)=O + methanol (CO) -> COC(C)(O)C1=CCCC1NC(C)=O	-29
CC(=O)NC1CCC=C1C(C)=O + methane (C) -> CC(=O)NC1CCC=C1C + acetaldehyde (CC=O)	46
CC(=O)NC1CCC=C1C(C)=O + bromine (BrBr) -> CC(=O)NC1CCC(Br)C1(Br)C(C)=O	-91
N=C=NCC1CCC1 + chlorine (ClCl) -> N=C=NCC1(Cl)CCC1 + hydrogen chloride (Cl)	-143
N=C=NCC1CCC1 + methane (C) -> methylcyclobutane (CC1CCC1) + CN=C=N	20
N=C=NCC1CCC1 + hydrogen ([H][H]) -> CCC(C)CN=C=N	-147
N=C=NCC1CCC1 + chlorine (ClCl) -> N=C=NCC1CC(Cl)C1 + hydrogen chloride (Cl)	-133
FC(F)CO[SiH3] + methane (C) -> CC(F)F + CO[SiH3]	10
FC(F)CO[SiH3] + chlorine (ClCl) -> FC(F)C(Cl)O[SiH3] + hydrogen chloride (Cl)	-121
FC(F)CO[SiH3] + chlorine (ClCl) -> FC(F)(Cl)CO[SiH3] + hydrogen chloride (Cl)	-123
FC(F)CO[SiH3] + methane (C) -> CCO[SiH3] + FCF	28
CC(=O)OOCc1ccc(C)cc1 + nitric acid (O[N+](=O)[O-]) -> CC(=O)OOCc1ccc(C)cc1[N+](=O)[O-] + water (O)	-116
CC(=O)OOCc1ccc(C)cc1 + hydrogen ([H][H]) -> acetic acid (CC(=O)O) + Cc1ccc(CO)cc1	-308
CC(=O)OOCc1ccc(C)cc1 + chlorine (ClCl) -> CC(=O)OOCc1ccc(C)cc1Cl + hydrogen chloride (Cl)	-122
CC(=O)OOCc1ccc(C)cc1 + methane (C) -> COOC(C)=O + Cc1ccc(C)cc1	22
NCC=COCc1ccco1 + methane (C) -> COC=CCN + 2-methylfuran (Cc1ccco1)	7
NCC=COCc1ccco1 + chlorine (ClCl) -> NCC=COCc1ccc(Cl)o1 + hydrogen chloride (Cl)	-110
NCC=COCc1ccco1 + chlorine (ClCl) -> NCC=COCc1occc1Cl + hydrogen chloride (Cl)	-114
NCC=COCc1ccco1 + nitric acid (O[N+](=O)[O-]) -> NCC=COCc1occc1[N+](=O)[O-] + water (O)	-114
Nc1ccc(C=C(C2CCC2)C2CC2)cc1 + nitric acid (O[N+](=O)[O-]) -> Nc1ccc(C=C(C2CCC2)C2CC2)c([N+](=O)[O-])c1 + water (O)	-118
Nc1ccc(C=C(C2CCC2)C2CC2)cc1 + water (O) -> Nc1ccc(CC(O)(C2CCC2)C2CC2)cc1	-47
Nc1ccc(C=C(C2CCC2)C2CC2)cc1 + methane (C) -> methylcyclobutane (CC1CCC1) + Nc1ccc(C=CC2CC2)cc1	19
Nc1ccc(C=C(C2CCC2)C2CC2)cc1 + hydrogen ([H][H]) -> Nc1ccc(CC(C2CCC2)C2CC2)cc1	-113